Geometry and vibrations (calculated, isolated molecules, Å, at the energy minimum)

C=C(CO/C=C/Br)CC(=O)O, C7H9BrO3:

Frequencies (harmonic, cm-1): 22, 38, 40, 101, 105, 148, 192, 207, 259, 309, 358, 396, 484, 497, 516, 584, 655, 668, 723, 750, 832, 884, 918, 938, 950, 956, 1004, 1015, 1060, 1162, 1200, 1225, 1259, 1264, 1298, 1343, 1350, 1400, 1419, 1451, 1474, 1514, 1663, 1716, 1817, 3028, 3064, 3081, 3111, 3149, 3214, 3239, 3255, 3771
Zero-point energy: 95.9 kcal/mol
Entropy at 298.15 K (vibrations below 60 cm^-1 counted as 60): 468.6 J/(mol K)
Rotational constants (GHz): 1.594, 0.253, 0.233

20
C=C(CO/C=C/Br)CC(=O)O C7H9BrO3
H -2.8490 0.4224 -1.1447
H 0.4086 1.7556 -2.2041
O 0.2639 -1.4124 -0.0443
H -1.6960 -0.9070 0.3873
H 2.7626 2.9746 0.0117
O 0.7958 2.2001 0.8376
H 1.2116 -3.0733 0.5984
O 2.3922 2.4529 -0.7115
C 0.4516 -2.3652 0.8945
C -0.7642 0.5459 -0.8774
H -0.4458 0.0820 1.1852
Br 0.2182 -3.8874 3.2277
C -0.7234 -0.4270 0.2590
C 0.5430 1.1307 -1.3214
H -1.9594 1.6051 -2.2521
C -0.1940 -2.4725 2.0568
H -0.9576 -1.8067 2.4177
C 1.2166 1.9682 -0.2648
H 1.2429 0.3407 -1.5981
C -1.9176 0.8732 -1.4576

C=C(CO/C=C\Br)CC(=O)O, C7H9BrO3:

Frequencies (harmonic, cm-1): 14, 26, 44, 69, 99, 129, 172, 250, 326, 361, 396, 443, 491, 505, 564, 617, 652, 667, 707, 727, 746, 870, 894, 904, 936, 962, 989, 1005, 1066, 1130, 1164, 1226, 1230, 1297, 1308, 1343, 1353, 1393, 1415, 1448, 1472, 1502, 1691, 1711, 1816, 3040, 3051, 3106, 3142, 3145, 3150, 3235, 3255, 3774
Zero-point energy: 95.8 kcal/mol
Entropy at 298.15 K (vibrations below 60 cm^-1 counted as 60): 466.3 J/(mol K)
Rotational constants (GHz): 1.098, 0.437, 0.350

20
C=C(CO/C=C\Br)CC(=O)O C7H9BrO3
O -2.2937 -0.0889 2.4287
C -2.0301 0.1393 1.1276
C -0.6251 0.6516 0.9452
H -3.2006 -0.4171 2.4690
C -0.2516 -0.2727 -1.4044
Br 1.8955 -2.8672 1.4841
C 2.5853 -1.7189 0.1709
H 0.1774 -0.0031 -2.3724
C -0.2676 0.9158 -0.4869
H 0.0123 2.9952 -0.2743
C 1.8100 -1.1305 -0.7362
C 0.0466 2.1338 -0.9268
O -2.8390 -0.0496 0.2577
O 0.4824 -1.3566 -0.8267
H -0.5182 1.5542 1.5464
H -1.2569 -0.6584 -1.5474
H 0.3342 2.2992 -1.9562
H 3.6513 -1.5757 0.1896
H 2.2442 -0.4538 -1.4651
H 0.0437 -0.0968 1.3774